Binding of pairs of molecules (calculated, gas phase, best geometry found, against the relaxed molecules far apart, from a machine-learned potential, ±0.004 eV)

pair	energy gained on contact (eV)	closest contact
F[C@@H]1CCCO1 with CC (ethane)	0.092	H···H 2.48 Å
FC1CC1 with c1ccoc1 (furan)	0.134	H···O 2.66 Å
C[C@@H]1CS1 with c1ccncc1 (pyridine)	0.164	H···C 2.81 Å
FCN1CC1 with c1ccncc1 (pyridine)	0.173	N···H 2.41 Å
CO[SiH2]C[SiH3] with C1CO1 (ethylene oxide)	0.184	H···H 2.44 Å
Clc1ccn[nH]1 with CF (fluoromethane)	0.206	H···F 1.95 Å
N#CCC(=O)S with C#N (hydrogen cyanide)	0.218	N···H 2.19 Å
CO[SiH2]CC#N with C=O (formaldehyde)	0.220	H···H 2.54 Å
N/C=C/C=C=O with O (water)	0.241	N···H 2.01 Å
C=C(C)C#[N+][O-] with Cl (hydrogen chloride)	0.254	O···H 1.92 Å
c1cc[nH]c1 (pyrrole) with C1CCOC1 (tetrahydrofuran)	0.316	H···O 1.89 Å
CC(=S)N(C)C with CC(N)=O (acetamide)	0.330	H···O 2.31 Å

21
F[C@@H]1CCCO1 and CC, energy gained on contact 0.092 eV
F 2.11 1.67 2.09
C 1.34 1.40 0.96
C -0.06 1.06 1.40
C 0.12 -0.40 1.81
C 1.19 -0.89 0.83
O 1.83 0.29 0.32
H 1.46 2.26 0.30
H -0.41 1.70 2.20
H -0.73 1.15 0.55
H -0.80 -0.98 1.73
H 0.47 -0.47 2.83
H 1.94 -1.52 1.31
H 0.77 -1.43 -0.02
C -0.50 -0.44 -2.43
C -1.81 -0.51 -1.65
H -0.65 0.03 -3.39
H 0.26 0.12 -1.89
H -0.10 -1.44 -2.61
H -1.67 -1.00 -0.68
H -2.56 -1.08 -2.20
H -2.21 0.48 -1.46

18
FC1CC1 and c1ccoc1, energy gained on contact 0.134 eV
F -3.17 0.36 1.44
C -1.86 0.13 1.13
C -1.33 -1.23 1.40
C -1.58 -0.77 -0.02
H -1.24 1.00 1.30
H -2.03 -1.94 1.82
H -0.31 -1.32 1.74
H -2.45 -1.19 -0.51
H -0.74 -0.55 -0.65
C 1.53 0.82 -1.85
C 2.17 -0.22 -1.11
C 1.95 0.06 0.20
O 1.23 1.20 0.33
C 0.98 1.65 -0.93
H 1.49 0.94 -2.92
H 2.72 -1.06 -1.50
H 2.24 -0.42 1.12
H 0.41 2.56 -1.00

21
C[C@@H]1CS1 and c1ccncc1, energy gained on contact 0.164 eV
C 2.47 -1.33 0.61
C 1.07 -0.83 0.85
C 0.68 -0.35 2.19
S -0.09 -1.92 1.72
H 3.13 -0.50 0.37
H 2.84 -1.84 1.50
H 2.49 -2.04 -0.22
H 0.61 -0.31 0.02
H 0.00 0.49 2.26
H 1.41 -0.43 2.98
C -1.96 -0.19 -1.11
C -1.13 0.12 -2.17
C -0.41 1.31 -2.14
N -0.48 2.18 -1.13
C -1.29 1.88 -0.12
C -2.05 0.72 -0.06
H -2.53 -1.11 -1.09
H -1.02 -0.55 -3.01
H 0.26 1.57 -2.95
H -1.34 2.61 0.68
H -2.68 0.52 0.80